**Computed bond strengths (gas phase, 298.15 K, ±0.5 kcal/mol)**

**CC(C)(C)NC(N)=S**

bond: radicals formed | bond dissociation enthalpy (kcal/mol)
C-C: methyl radical ([CH3]) + C[C](C)NC(N)=S | 81.6
C-N: tert-butyl radical (C[C](C)C) + [NH]C(N)=S | 76.9
C-N: CC(C)(C)[NH] + N[C]=S | 89.0
C-N: CC(C)(C)N[C]=S + amino radical ([NH2]) | 89.0
C-H: [CH2]C(C)(C)NC(N)=S + hydrogen atom ([H]) | 100.3
N-H: CC(C)(C)[N]C(N)=S + hydrogen atom ([H]) | 97.2
N-H: CC(C)(C)NC([NH])=S + hydrogen atom ([H]) | 94.6

**CCOC1CCC1CN**

C-C: methyl radical ([CH3]) + [CH2]OC1CCC1CN | 87.9
C-O: ethyl radical ([CH2]C) + NCC1CCC1[O] | 83.3
C-O: CC[O] + NCC1[CH]CC1 | 89.8
C-C: CCOC1[CH]CC1 + [CH2]N | 85.0
C-N: [CH2]C1CCC1OCC + amino radical ([NH2]) | 84.3
C-H: [CH2]COC1CCC1CN + hydrogen atom ([H]) | 102.5
C-H: C[CH]OC1CCC1CN + hydrogen atom ([H]) | 95.1
C-H: CCO[C]1CCC1CN + hydrogen atom ([H]) | 95.7
C-H: CCOC1[CH]CC1CN + hydrogen atom ([H]) | 101.5
C-H: CCOC1C[CH]C1CN + hydrogen atom ([H]) | 100.7
C-H: CCOC1CC[C]1CN + hydrogen atom ([H]) | 100.1
C-H: CCOC1CCC1[CH]N + hydrogen atom ([H]) | 91.7
N-H: CCOC1CCC1C[NH] + hydrogen atom ([H]) | 99.8

**CC1C2C1C2P(C)C**

C-C: methyl radical ([CH3]) + CP(C)C1C2[CH]C21 | 91.7
C-P: CC1C2[CH]C12 + C[P]C | 74.0
C-P: C[P]C1C2C(C)C12 + methyl radical ([CH3]) | 74.5
C-H: [CH2]C1C2C1C2P(C)C + hydrogen atom ([H]) | 98.8
C-H: C[C]1C2C1C2P(C)C + hydrogen atom ([H]) | 99.6
C-H: CC1[C]2C1C2P(C)C + hydrogen atom ([H]) | 113.3
C-H: CC1C2[C](P(C)C)C12 + hydrogen atom ([H]) | 95.1
C-H: [CH2]P(C)C1C2C(C)C21 + hydrogen atom ([H]) | 97.8